Calculated enthalpies of isomers (isolated molecules, 298.15 K, from a machine-learned potential, ±0.013 eV):

**C9H18N2O2**

isomer: relative enthalpy (eV)
- C[C@@H]1CCC[C@@](CO)(N(N)C=O)C1: 0.000
- C[C@@H]1CCC[C@](CO)(N(N)C=O)C1: 0.055

**C3H7ClN2**

- N=C(N)CCCl: 0.000
- N=C(CN)CCl: 0.538
- NCC/N=C\Cl: 0.717
- NC/N=C/CCl: 0.786
- NC/C=N/CCl: 0.882
- N[C@@H]1N[C@H]1CCl: 1.174
- NC[C@@H]1N[C@H]1Cl: 1.319
- C/N=N/CCCl: 1.504

**C6H9BrOS**

- C=C[C@@H](Br)OC/C=C\S: 0.000
- C=CO[C@@H](/C=C/Br)SC: 0.143